**Conformers of N#C[C@@H]1CCC(=O)[C@H](C=O)C1, computed (isolated molecules, atoms numbered as in the SMILES, hydrogens last, ±0.1 kcal/mol)**

conformer  shape               energy above the lowest (kcal/mol)
1          C6-C8-C9-O10 -129°  0.00
2          C6-C8-C9-O10 131°   0.77
3          C6-C8-C9-O10 11°    1.08
4          C6-C8-C9-O10 -134°  2.86
5          C6-C8-C9-O10 -128°  3.65